**Calculated electron affinities of radicals (gas phase, 298.15 K, machine-learned potential, ±1.9 kJ/mol)**

radical: anion, electron affinity (kJ/mol)
[NH]c1cc(C2CC2)on1: [NH-]c1cc(C2CC2)on1, 180
Nc1cc(C[O])no1: Nc1cc(C[O-])no1, 212
[NH]c1cc(CO)no1: [NH-]c1cc(CO)no1, 226
[NH]c1cc(C=O)no1: [NH-]c1cc(C=O)no1, 246